**Conformers, computed (gas phase, atoms numbered as in the SMILES, hydrogens last, machine-learned potential, ±0.004 eV)**

**OB(O)/C=C\C=C\C1CC1**

conformer	shape	energy above the lowest (eV)
1	H11-O1-B2-O3 180°; O1-B2-O3-H12 0°; O1-B2-C4-C5 180°; C4-C5-C6-C7 -179°; C6-C7-C8-C9 146°	0.000
2	H11-O1-B2-O3 0°; O1-B2-O3-H12 0°; O1-B2-C4-C5 -180°; C4-C5-C6-C7 -180°; C6-C7-C8-C9 146°	0.125
3	H11-O1-B2-O3 173°; O1-B2-O3-H12 177°; O1-B2-C4-C5 -40°; C4-C5-C6-C7 176°; C6-C7-C8-C9 -47°	0.184

**OB(O)/C=C/C=C\C1CCC1**

conformer	shape	energy above the lowest (eV)
1	H12-O1-B2-O3 180°; O1-B2-O3-H13 0°; O1-B2-C4-C5 -179°; C4-C5-C6-C7 -179°; C6-C7-C8-C9 128°	0.000
2	H12-O1-B2-O3 0°; O1-B2-O3-H13 -178°; O1-B2-C4-C5 -174°; C4-C5-C6-C7 -178°; C6-C7-C8-C9 126°	0.026
3	H12-O1-B2-O3 0°; O1-B2-O3-H13 0°; O1-B2-C4-C5 -179°; C4-C5-C6-C7 -179°; C6-C7-C8-C9 128°	0.114

**OB(O)/C=C\C=C\C1CCC1**

conformer	shape	energy above the lowest (eV)
1	H12-O1-B2-O3 -180°; O1-B2-O3-H13 0°; O1-B2-C4-C5 -180°; C4-C5-C6-C7 -180°; C6-C7-C8-C9 127°	0.000
2	H12-O1-B2-O3 180°; O1-B2-O3-H13 0°; O1-B2-C4-C5 178°; C4-C5-C6-C7 -180°; C6-C7-C8-C9 115°	0.014
3	H12-O1-B2-O3 180°; O1-B2-O3-H13 0°; O1-B2-C4-C5 180°; C4-C5-C6-C7 -179°; C6-C7-C8-C9 -103°	0.056
4	H12-O1-B2-O3 0°; O1-B2-O3-H13 0°; O1-B2-C4-C5 0°; C4-C5-C6-C7 -179°; C6-C7-C8-C9 134°	0.169

**OB(O)/C=C\C=C/CF**

conformer	shape	energy above the lowest (eV)
1	H10-O1-B2-O3 0°; O1-B2-O3-H11 180°; O1-B2-C4-C5 0°; C4-C5-C6-C7 178°; C6-C7-C8-F9 133°	0.000
2	H10-O1-B2-O3 174°; O1-B2-O3-H11 0°; O1-B2-C4-C5 -33°; C4-C5-C6-C7 170°; C6-C7-C8-F9 133°	0.042
3	H10-O1-B2-O3 0°; O1-B2-O3-H11 0°; O1-B2-C4-C5 1°; C4-C5-C6-C7 177°; C6-C7-C8-F9 135°	0.113

**OB(O)/C=C\C=C\CF**

conformer	shape	energy above the lowest (eV)
1	H10-O1-B2-O3 180°; O1-B2-O3-H11 0°; O1-B2-C4-C5 179°; C4-C5-C6-C7 -179°; C6-C7-C8-F9 124°	0.000
2	H10-O1-B2-O3 -173°; O1-B2-O3-H11 1°; O1-B2-C4-C5 38°; C4-C5-C6-C7 -177°; C6-C7-C8-F9 -122°	0.058
3	H10-O1-B2-O3 0°; O1-B2-O3-H11 0°; O1-B2-C4-C5 -3°; C4-C5-C6-C7 180°; C6-C7-C8-F9 -122°	0.116
4	H10-O1-B2-O3 179°; O1-B2-O3-H11 -4°; O1-B2-C4-C5 128°; C4-C5-C6-C7 -43°; C6-C7-C8-F9 -121°	0.253
5	H10-O1-B2-O3 -1°; O1-B2-O3-H11 -1°; O1-B2-C4-C5 17°; C4-C5-C6-C7 45°; C6-C7-C8-F9 -126°	0.343

**OB(O)/C=C/C=C\Cc1ccccc1**

conformer	shape	energy above the lowest (eV)
1	H15-O1-B2-O3 180°; O1-B2-O3-H16 0°; O1-B2-C4-C5 -179°; C4-C5-C6-C7 -179°; C6-C7-C8-C9 -115°	0.000
2	H15-O1-B2-O3 -180°; O1-B2-O3-H16 0°; O1-B2-C4-C5 -178°; C4-C5-C6-C7 -178°; C6-C7-C8-C9 -119°	0.002
3	H15-O1-B2-O3 0°; O1-B2-O3-H16 -179°; O1-B2-C4-C5 -178°; C4-C5-C6-C7 -179°; C6-C7-C8-C9 -114°	0.026